# Effects of one substituent (computed, isolated molecules, 298.15 K, ±0.02 eV)

## Bond dissociation enthalpy

substituent,molecule,product,bond dissociation enthalpy (eV)
H,COCCc1ccccc1,COCCc1[c]cccc1 + [H],4.882
benzyl,COCCc1cccc(Cc2ccccc2)c1,COCCc1[c]ccc(Cc2ccccc2)c1 + [H],4.882
methylsulfonyl,COCCc1cccc(S(C)(=O)=O)c1,COCCc1[c]ccc(S(C)(=O)=O)c1 + [H],4.890
aminomethyl,COCCc1cccc(CN)c1,COCCc1[c]ccc(CN)c1 + [H],4.886
nitro,COCCc1cccc([N+](=O)[O-])c1,COCCc1[c]ccc([N+](=O)[O-])c1 + [H],4.908
ethyl,CCc1cccc(CCOC)c1,CCc1cc[c]c(CCOC)c1 + [H],4.896
cyclopropyl,COCCc1cccc(C2CC2)c1,COCCc1[c]ccc(C2CC2)c1 + [H],4.886
acetamido,COCCc1cccc(NC(C)=O)c1,COCCc1[c]ccc(NC(C)=O)c1 + [H],4.906

## Deprotonation enthalpy

substituent,molecule,product,deprotonation enthalpy (eV)
nitro,O=C1CCC([N+](=O)[O-])N1,O=C1CC[C-]([N+](=O)[O-])N1,15.028
carbamoyl,NC(=O)C1CCC(=O)N1,NC(=O)[C-]1CCC(=O)N1,15.829
acetyl,CC(=O)C1CCC(=O)N1,CC(=O)[C-]1CCC(=O)N1,15.369
carboxy,O=C1CCC(C(=O)O)N1,O=C1CC[C-](C(=O)O)N1,15.512
formyl,O=CC1CCC(=O)N1,O=C[C-]1CCC(=O)N1,15.234
cyano,N#CC1CCC(=O)N1,N#C[C-]1CCC(=O)N1,15.771
methylsulfonyl,CS(=O)(=O)C1CCC(=O)N1,CS(=O)(=O)[C-]1CCC(=O)N1,15.613
methoxycarbonyl,COC(=O)C1CCC(=O)N1,COC(=O)[C-]1CCC(=O)N1,15.650

## Proton affinity

substituent,molecule,product,proton affinity (eV)
2-hydroxyethyl,N#CC(O)(CCO)CC1CCC1,[NH+]#CC(O)(CCO)CC1CCC1,8.431
propargyl,C#CCC(O)(C#N)CC1CCC1,C#CCC(O)(C#[NH+])CC1CCC1,8.361
H,N#CC(O)CC1CCC1,[NH+]#CC(O)CC1CCC1,8.190
trifluoromethyl,N#CC(O)(CC1CCC1)C(F)(F)F,[NH+]#CC(O)(CC1CCC1)C(F)(F)F,7.912
2-thienyl,N#CC(O)(CC1CCC1)c1cccs1,[NH+]#CC(O)(CC1CCC1)c1cccs1,8.329
acetoxy,CC(=O)OC(O)(C#N)CC1CCC1,CC(=O)OC(O)(C#[NH+])CC1CCC1,8.276
4-methylphenyl,Cc1ccc(C(O)(C#N)CC2CCC2)cc1,Cc1ccc(C(O)(C#[NH+])CC2CCC2)cc1,8.435
phenyl,N#CC(O)(CC1CCC1)c1ccccc1,[NH+]#CC(O)(CC1CCC1)c1ccccc1,8.380